Reaction enthalpies from bond strengths, computed (gas phase, 298.15 K, bond dissociation enthalpies in kJ/mol, machine-learned potential, ±1.8 kJ/mol)

COCC=CCC#N + C -> CCC#N + C=CCOC: ΔH 20.0 kJ/mol
  broken: C-C in COCC=CCC#N 397.6, C-H in C 438.0
  formed: C-C in CCC#N 350.1, C-H in C=CCOC 465.5

COCC=CCl + Cl -> ClC=CCOCCl + [H][H]: ΔH 51.0 kJ/mol
  broken: C-H in COCC=CCl 404.4, Cl-H in Cl 431.1
  formed: C-Cl in ClC=CCOCCl 349.1, H-H in [H][H] 435.4

COCC=CF + Cl -> CCl + OCC=CF: ΔH -10.1 kJ/mol
  broken: C-O in COCC=CF 351.5, Cl-H in Cl 431.1
  formed: C-Cl in CCl 349.7, O-H in OCC=CF 443.0